**Isomers of C6H7NO3 (computed, isolated molecules, 298.15 K, ±0.2 kcal/mol)**

isomer: enthalpy above the lowest of these (kcal/mol)
COC(=O)/C=C\C=N/C=O: 3.6
COC(=O)/C=C/C=N\C=O: 1.9
COC(=O)/C=C\C=N\C=O: 1.6
COC(=O)/C=C/C=N/C=O: 0.0